Bond lengths and angles of COC(=O)CN=C=S (calculated, isolated molecules, atoms numbered as in the SMILES, hydrogens last)

bond	length (Å)
C1-O2	1.436
O2-C3	1.337
C3=O4	1.199
C3-C5	1.518
C5-N6	1.420
N6=C7	1.197
C7=S8	1.571

angle	value (degrees)
C1-O2-C3	114.3
O2-C3-O4	125.1
O2-C3-C5	109.4
O4-C3-C5	125.4
C3-C5-N6	112.8
C5-N6-C7	141.2
N6-C7-S8	173.2